Conformers (calculated, gas phase, atoms numbered as in the SMILES, hydrogens last, ±0.004 eV)

CN[C@@H]1C[C@@H]2CCSC[C@]2(OCc2ncn[nH]2)C1

conformer  shape                                                                                                                                              relative energy (eV)
1          C1-N2-C3-C4 -174°; C9-C10-O11-C12 -73°; C10-O11-C12-C13 -101°; O11-C12-C13-N14 150°; C4 on C5 equatorial; O11 on C10 equatorial; C18 on C10 axial  0.000
2          C1-N2-C3-C4 -174°; C9-C10-O11-C12 -76°; C10-O11-C12-C13 -99°; O11-C12-C13-N14 141°; C4 on C5 equatorial; O11 on C10 equatorial; C18 on C10 axial   0.000
3          C1-N2-C3-C4 -72°; C9-C10-O11-C12 -69°; C10-O11-C12-C13 142°; O11-C12-C13-N14 135°                                                                  0.025
4          C1-N2-C3-C4 -72°; C9-C10-O11-C12 -51°; C10-O11-C12-C13 -164°; O11-C12-C13-N14 -176°                                                                0.068
5          C1-N2-C3-C4 -65°; C9-C10-O11-C12 58°; C10-O11-C12-C13 -100°; O11-C12-C13-N14 158°; C4 on C5 equatorial; O11 on C10 equatorial; C18 on C10 axial    0.094

CN[C@@H]1C[C@@H]2CN[C@@H]2[C@H]1CN[C@@H]1Cc2c[nH]nc2C1

conformer  shape                                                                                                              relative energy (eV)
1          C1-N2-C3-C4 -167°; C8-C9-C10-N11 -68°; C9-C10-N11-C12 178°; C10-N11-C12-C13 -177°; hydrogen bond N2-H···N7 2.23 Å  0.000
2          C1-N2-C3-C4 -166°; C8-C9-C10-N11 -179°; C9-C10-N11-C12 -179°; C10-N11-C12-C13 -61°                                 0.045
3          C1-N2-C3-C4 -168°; C8-C9-C10-N11 -65°; C9-C10-N11-C12 -53°; C10-N11-C12-C13 -61°; hydrogen bond N2-H···N7 2.24 Å   0.054
4          C1-N2-C3-C4 -166°; C8-C9-C10-N11 -76°; C9-C10-N11-C12 170°; C10-N11-C12-C13 -172°                                  0.062
5          C1-N2-C3-C4 -67°; C8-C9-C10-N11 -177°; C9-C10-N11-C12 179°; C10-N11-C12-C13 -62°; hydrogen bond N2-H···N11 2.24 Å  0.063

CN[C@@H]1C[C@H]2CN[C@@H]2[C@@H]1CN[C@@H]1Cc2c[nH]nc2C1

conformer  shape                                                                                                               relative energy (eV)
1          C1-N2-C3-C4 -80°; C8-C9-C10-N11 173°; C9-C10-N11-C12 -180°; C10-N11-C12-C13 -175°; hydrogen bond N2-H···N11 2.13 Å  0.000
2          C1-N2-C3-C4 -76°; C8-C9-C10-N11 57°; C9-C10-N11-C12 58°; C10-N11-C12-C13 -177°                                      0.070
3          C1-N2-C3-C4 -152°; C8-C9-C10-N11 172°; C9-C10-N11-C12 -169°; C10-N11-C12-C13 -60°                                   0.100
4          C1-N2-C3-C4 -70°; C8-C9-C10-N11 95°; C9-C10-N11-C12 -78°; C10-N11-C12-C13 -62°                                      0.132
5          C1-N2-C3-C4 -81°; C8-C9-C10-N11 179°; C9-C10-N11-C12 -64°; C10-N11-C12-C13 94°; hydrogen bond N2-H···N11 2.10 Å     0.144

CN[C@@H]1C[C@@H]2CSCCCS[C@@]2(O[C@@H]2NCCC[C@H]2CN)S1

conformer  shape                                                                                                                                                                                      relative energy (eV)
1          C1-N2-C3-C4 -72°; S11-C12-O13-C14 71°; C12-O13-C14-N15 -91°; C18-C19-C20-N21 66°; C19-C20-N21-H50 -73°; O13 on C14 equatorial; C20 on C19 equatorial                                       0.000
2          C1-N2-C3-C4 -64°; S11-C12-O13-C14 80°; C12-O13-C14-N15 -79°; C18-C19-C20-N21 64°; C19-C20-N21-H50 -179°; O13 on C14 equatorial; C20 on C19 equatorial                                      0.054
3          C1-N2-C3-C4 -173°; S11-C12-O13-C14 94°; C12-O13-C14-N15 -56°; C18-C19-C20-N21 -155°; C19-C20-N21-H50 -37°; O13 on C14 equatorial; C20 on C19 equatorial; hydrogen bond N21-H···O13 2.25 Å  0.098
4          C1-N2-C3-C4 -179°; S11-C12-O13-C14 56°; C12-O13-C14-N15 -100°; C18-C19-C20-N21 57°; C19-C20-N21-H50 165°                                                                                   0.122
5          C1-N2-C3-C4 -179°; S11-C12-O13-C14 57°; C12-O13-C14-N15 -101°; C18-C19-C20-N21 -57°; C19-C20-N21-H50 -68°                                                                                  0.124

CN[C@@H]1C[C@@H]2NC[C@@H]3CCCC[C@@H]3[C@H]21

conformer  shape                                                                                                                                      relative energy (eV)
1          C1-N2-C3-C4 -67°; C4 on C5 equatorial; C9 on C8 axial; C12 on C13 equatorial; C3 on C14 equatorial; C7 on C8 equatorial; C14 on C13 axial  0.000
2          C1-N2-C3-C4 175°; C4 on C5 equatorial; C9 on C8 axial; C12 on C13 equatorial; C3 on C14 equatorial; C7 on C8 equatorial; C14 on C13 axial  0.013
3          C1-N2-C3-C4 -76°; C4 on C5 equatorial; C9 on C8 axial; C12 on C13 equatorial; C3 on C14 equatorial; C7 on C8 equatorial; C14 on C13 axial  0.036
4          C1-N2-C3-C4 44°; C4 on C5 equatorial; C9 on C8 axial; C12 on C13 equatorial; C3 on C14 equatorial; C7 on C8 equatorial; C14 on C13 axial   0.052
5          C1-N2-C3-C4 67°; C4 on C5 equatorial; C9 on C8 axial; C12 on C13 equatorial; C3 on C14 equatorial; C7 on C8 equatorial; C14 on C13 axial   0.060

CN[C@@H]1C[C@@H]2NC[C@@H]3CCCC[C@H]3[C@H]21

conformer  shape             relative energy (eV)
1          C1-N2-C3-C4 170°  0.000
2          C1-N2-C3-C4 -67°  0.007
3          C1-N2-C3-C4 -75°  0.047
4          C1-N2-C3-C4 69°   0.071
5          C1-N2-C3-C4 172°  0.074